## Conformers (calculated, isolated molecules, atoms numbered as in the SMILES, hydrogens last, from a machine-learned potential, ±0.004 eV)

### CC(=O)Nc1cc(C(C)=O)nc(C)n1

conformer,shape,ΔE (eV)
1,C1-C2-N4-C5 -178°; C2-N4-C5-C6 0°; C6-C7-C8-C9 180°,0.000
2,C1-C2-N4-C5 0°; C2-N4-C5-C6 -180°; C6-C7-C8-C9 180°,0.103
3,C1-C2-N4-C5 1°; C2-N4-C5-C6 -1°; C6-C7-C8-C9 -179°,0.125
4,C1-C2-N4-C5 -177°; C2-N4-C5-C6 0°; C6-C7-C8-C9 1°,0.169
5,C1-C2-N4-C5 180°; C2-N4-C5-C6 168°; C6-C7-C8-C9 -180°,0.297

### CC(=O)Nc1cc(C(C)C)nc(C(F)(F)F)n1

conformer,shape,ΔE (eV)
1,C1-C2-N4-C5 -178°; C2-N4-C5-C6 0°; C6-C7-C8-C9 -118°; N11-C12-C13-F14 -87°,0.000
2,C1-C2-N4-C5 -178°; C2-N4-C5-C6 -1°; C6-C7-C8-C9 -61°; N11-C12-C13-F14 158°,0.036
3,C1-C2-N4-C5 -1°; C2-N4-C5-C6 -179°; C6-C7-C8-C9 -121°; N11-C12-C13-F14 -80°,0.147
4,C1-C2-N4-C5 -1°; C2-N4-C5-C6 -179°; C6-C7-C8-C9 -62°; N11-C12-C13-F14 -77°,0.197

### CC(=O)Nc1cc(NC(C)=O)nc(NC(C)=O)n1

conformer,shape,ΔE (eV)
1,C1-C2-N4-C5 177°; C2-N4-C5-C6 -2°; C6-C7-N8-C9 -1°; C7-N8-C9-C10 177°; N12-C13-N14-C15 -179°,0.000
2,C1-C2-N4-C5 0°; C2-N4-C5-C6 180°; C6-C7-N8-C9 0°; C7-N8-C9-C10 -179°; N12-C13-N14-C15 -1°,0.066
3,C1-C2-N4-C5 0°; C2-N4-C5-C6 -169°; C6-C7-N8-C9 0°; C7-N8-C9-C10 -177°; N12-C13-N14-C15 -171°,0.091
4,C1-C2-N4-C5 -178°; C2-N4-C5-C6 -1°; C6-C7-N8-C9 -1°; C7-N8-C9-C10 -178°; N12-C13-N14-C15 -9°,0.124
5,C1-C2-N4-C5 2°; C2-N4-C5-C6 180°; C6-C7-N8-C9 0°; C7-N8-C9-C10 179°; N12-C13-N14-C15 -170°,0.138

### CC(=O)Nc1cc(S(C)(=O)=O)nc(C2CC2)n1

conformer,shape,ΔE (eV)
1,C1-C2-N4-C5 178°; C2-N4-C5-C6 0°; C6-C7-S8-C9 -136°; N12-C13-C14-C15 -35°,0.000
2,C1-C2-N4-C5 178°; C2-N4-C5-C6 0°; C6-C7-S8-C9 -137°; N12-C13-C14-C15 145°,0.013
3,C1-C2-N4-C5 178°; C2-N4-C5-C6 0°; C6-C7-S8-C9 -178°; N12-C13-C14-C15 147°,0.041
4,C1-C2-N4-C5 0°; C2-N4-C5-C6 -180°; C6-C7-S8-C9 -132°; N12-C13-C14-C15 33°,0.110